# Isomers (computed, isolated molecules, 298.15 K)

## C7H7N3O3 (±0.6 kcal/mol)

isomer: ΔH relative to the lowest isomer listed (kcal/mol)
N#CC[C@@H]1C(=O)NC(=O)[C@H]1C(N)=O: 0.0
CC(=O)Oc1cnc(C(N)=O)nc1: 24.2
CC(=O)Nc1ccc(C(=O)O)nn1: 29.4
C#Cc1nnc(CCOC(N)=O)o1: 77.4
CC(=O)Nc1ccc([N+](=O)[O-])cn1: 82.8
CC(=O)Nc1cnccc1[N+](=O)[O-]: 91.4
CCc1ncnc(C=O)c1[N+](=O)[O-]: 112.2
O=N[C@@H](Cc1ccncc1)[N+](=O)[O-]: 155.9

## C8H15N5O2 (±0.2 kcal/mol)

CNN(c1cnc(/C=N/O)o1)[C@@H](C)CN: 0.0
CNN(c1cnc(/C=N\O)o1)[C@@H](C)CN: 2.2